## Computed tautomers (gas phase, 298.15 K, ±0.018 eV)

| tautomer A | tautomer B | ΔH (A to B) (eV) | ΔG (A to B) (eV) | B at equilibrium (%) |
| --- | --- | --- | --- | --- |
| NC=CC(F)C=O | NC=CC(F)=CO | 0.177 | 0.169 | <1 |
| NC=CC(F)C=O | N=CCC(F)=CO | 0.310 | 0.284 | <1 |
| NC=CC(F)C=O | N=CCC(F)C=O | -0.014 | -0.008 | 57 |
| CSC1CC(N)C(=O)O1 | CSC1C=C(N)C(O)O1 | 0.749 | 0.746 | <1 |
| CSC1CC(N)C(=O)O1 | CSC1CC(=N)C(O)O1 | 0.837 | 0.854 | <1 |
| CSC1CC(N)C(=O)O1 | CSC1CC(N)=C(O)O1 | 1.104 | 1.053 | <1 |
| C=CCCC(=O)O | C=CCC=C(O)O | 1.124 | 1.097 | <1 |
| CC(CN(C)C)C(N)=O | CC(CN(C)C)C(=N)O | 0.467 | 0.489 | <1 |
| CC(CN(C)C)C(N)=O | CC(CN(C)C)=C(N)O | 0.840 | 0.830 | <1 |
| CP(C)CC(F)CC=O | CP(C)CC(F)C=CO | 0.368 | 0.365 | <1 |
| O=C(O)c1noc(S)n1 | O=C(O)c1nc(=S)o[nH]1 | 0.557 | 0.574 | <1 |
| O=C(O)c1noc(S)n1 | O=C(O)c1noc(=S)[nH]1 | -0.080 | -0.062 | 92 |
| O=[N+]([O-])C1C=CCC=C1 | [O-][N+](O)=C1C=CCC=C1 | 0.020 | 0.039 | 18 |
| N#CC1COC1=O | N#CC1=C(O)OC1 | 1.004 | 0.997 | <1 |